Tautomeric equilibria, computed (gas phase, 298.15 K, ±2 kJ/mol)

tautomer A: tautomer B | ΔH (A to B) (kJ/mol) | ΔG (A to B) (kJ/mol)
ON=C(CCl)Cc1ccccc1: O=NC(CCl)Cc1ccccc1 | 71 | 70
COC(=O)CC(=O)OCC#N: COC(=O)C=C(O)OCC#N | 39 | 44
COC(=O)CC(=O)OCC#N: COC(O)=CC(=O)OCC#N | 35 | 40
CC(=O)Nc1cc2ccc(Cl)cc2o1: CC(=O)N=C1Cc2ccc(Cl)cc2O1 | 32 | 34
CC(=O)Nc1cc2ccc(Cl)cc2o1: C=C(O)Nc1cc2ccc(Cl)cc2o1 | 99 | 101
CC(=O)Nc1cc2ccc(Cl)cc2o1: C=C(O)N=C1Cc2ccc(Cl)cc2O1 | 106 | 109
CC(=O)Nc1cc2ccc(Cl)cc2o1: CC(O)=Nc1cc2ccc(Cl)cc2o1 | 32 | 35
N#Cc1cc(C(N)=O)n[nH]1: N#CC1=CC(C(N)=O)N=N1 | 126 | 126
N#Cc1cc(C(N)=O)n[nH]1: N#Cc1cc(C(=N)O)[nH]n1 | 52 | 54
N#Cc1cc(C(N)=O)n[nH]1: N#Cc1cc(C(N)=O)[nH]n1 | -1 | -2
N#Cc1cc(C(N)=O)n[nH]1: N#CC1=CC(C(=N)O)N=N1 | 185 | 186
NC(=O)n1cnc(Cl)n1: N=C(O)n1cnc(Cl)n1 | 68 | 70
CC(=O)NC1CC(=O)NC1=O: CC(O)=NC1CC(=O)N=C1O | 122 | 124
CC(=O)NC1CC(=O)NC1=O: CC(=O)NC1C=C(O)N=C1O | 127 | 131
CC(=O)NC1CC(=O)NC1=O: C=C(O)NC1=C(O)N=C(O)C1 | 236 | 241
CC(=O)NC1CC(=O)NC1=O: CC(=O)NC1CC(=O)N=C1O | 65 | 68
CSC(CCN)C(=O)NCCl: CSC(CCN)C(O)=NCCl | 44 | 46
CSC(CCN)C(=O)NCCl: CSC(CCN)=C(O)NCCl | 51 | 54
O=C(NCc1ccccc1)c1cccc(Cl)c1: OC(=NCc1ccccc1)c1cccc(Cl)c1 | 55 | 56
CS(=O)c1ccc(N)o1: CS(=O)C1=CCC(=N)O1 | 18 | 19
CC(=O)ON1CCOC(C(=O)O)C1: C=C(O)ON1CCOC(C(=O)O)C1 | 106 | 109
CC(=O)ON1CCOC(C(=O)O)C1: C=C(O)ON1CCOC(=C(O)O)C1 | 193 | 193
CC(=O)ON1CCOC(C(=O)O)C1: CC(=O)ON1CCOC(=C(O)O)C1 | 99 | 95
O=CC1CCC(Cl)CN1: OC=C1CCC(Cl)CN1 | 15 | 16
CC(=O)Oc1ccc2ccc(C(F)(F)F)cc2n1: C=C(O)Oc1ccc2ccc(C(F)(F)F)cc2n1 | 83 | 88